Calculated enthalpies of homolysis (gas phase, 298.15 K, ±0.02 eV):

CC#CCC=S:

bond,radicals formed,enthalpy of homolysis (eV)
C-C,methyl radical ([CH3]) + [C]#CCC=S,5.473
C-C,[C]#CC + [CH2]C=S,4.480
C-C,[CH2]C#CC + [CH]=S,3.135
C-H,[CH2]C#CCC=S + hydrogen atom ([H]),3.957
C-H,CC#C[CH]C=S + hydrogen atom ([H]),3.160
C-H,CC#CC[C]=S + hydrogen atom ([H]),4.042

CSc1cccc(CCC(C)=O)c1:

bond,radicals formed,enthalpy of homolysis (eV)
C-S,methyl radical ([CH3]) + CC(=O)CCc1cccc([S])c1,2.923
C-S,C[S] + CC(=O)CCc1c[c]ccc1,3.768
C-C,CSc1c[c]ccc1 + [CH2]CC(C)=O,4.496
C-C,[CH2]c1cccc(SC)c1 + [CH2]C(C)=O,3.167
C-C,[CH2]Cc1cccc(SC)c1 + acetyl radical (C[C]=O),3.689
C-C,CSc1cccc(CC[C]=O)c1 + methyl radical ([CH3]),3.698
C-H,[CH2]Sc1cccc(CCC(C)=O)c1 + hydrogen atom ([H]),4.076
C-H,CSc1[c]ccc(CCC(C)=O)c1 + hydrogen atom ([H]),4.897
C-H,CSc1c[c]cc(CCC(C)=O)c1 + hydrogen atom ([H]),4.874
C-H,CSc1cc[c]c(CCC(C)=O)c1 + hydrogen atom ([H]),4.901
C-H,CSc1cccc([CH]CC(C)=O)c1 + hydrogen atom ([H]),3.866
C-H,CSc1cccc(C[CH]C(C)=O)c1 + hydrogen atom ([H]),3.982
C-H,[CH2]C(=O)CCc1cccc(SC)c1 + hydrogen atom ([H]),4.183
C-H,CSc1[c]c(CCC(C)=O)ccc1 + hydrogen atom ([H]),4.879

(2-oxopropyl)benzene (CC(=O)Cc1ccccc1):

bond,radicals formed,enthalpy of homolysis (eV)
C-C,methyl radical ([CH3]) + O=[C]Cc1ccccc1,3.679
C-C,acetyl radical (C[C]=O) + benzyl radical ([CH2]c1ccccc1),3.084
C-C,[CH2]C(C)=O + phenyl radical ([c]1ccccc1),4.197
C-H,[CH2]C(=O)Cc1ccccc1 + hydrogen atom ([H]),4.173
C-H,CC(=O)[CH]c1ccccc1 + hydrogen atom ([H]),3.634
C-H,CC(=O)Cc1[c]cccc1 + hydrogen atom ([H]),4.882
C-H,CC(=O)Cc1c[c]ccc1 + hydrogen atom ([H]),4.883
C-H,CC(=O)Cc1cc[c]cc1 + hydrogen atom ([H]),4.895

CC#CC=CCCl:

bond,radicals formed,enthalpy of homolysis (eV)
C-C,methyl radical ([CH3]) + [C]#CC=CCCl,5.381
C-C,[C]#CC + [CH]=CCCl,6.020
C-C,[CH]=CC#CC + [CH2]Cl,4.410
C-Cl,[CH2]C=CC#CC + chlorine atom ([Cl]),2.838
C-H,[CH2]C#CC=CCCl + hydrogen atom ([H]),3.806
C-H,CC#C[C]=CCCl + hydrogen atom ([H]),4.412
C-H,CC#CC=[C]CCl + hydrogen atom ([H]),4.794
C-H,CC#CC=C[CH]Cl + hydrogen atom ([H]),3.485

CS(=O)(=O)COC(=O)c1cccc(O)c1:

bond,radicals formed,enthalpy of homolysis (eV)
C-S,methyl radical ([CH3]) + O=C(OC[S](=O)=O)c1cccc(O)c1,3.121
C-S,C[S](=O)=O + [CH2]OC(=O)c1cccc(O)c1,2.904
C-O,[CH2]S(C)(=O)=O + [O]C(=O)c1cccc(O)c1,3.814
C-O,CS(=O)(=O)C[O] + O=[C]c1cccc(O)c1,4.353
C-C,CS(=O)(=O)CO[C]=O + Oc1c[c]ccc1,4.753
C-O,CS(=O)(=O)COC(=O)c1c[c]ccc1 + hydroxyl radical ([OH]),4.860
C-H,[CH2]S(=O)(=O)COC(=O)c1cccc(O)c1 + hydrogen atom ([H]),4.529
C-H,CS(=O)(=O)[CH]OC(=O)c1cccc(O)c1 + hydrogen atom ([H]),4.286
C-H,CS(=O)(=O)COC(=O)c1[c]ccc(O)c1 + hydrogen atom ([H]),4.997
C-H,CS(=O)(=O)COC(=O)c1c[c]cc(O)c1 + hydrogen atom ([H]),4.913
C-H,CS(=O)(=O)COC(=O)c1cc[c]c(O)c1 + hydrogen atom ([H]),4.963
O-H,CS(=O)(=O)COC(=O)c1cccc([O])c1 + hydrogen atom ([H]),3.907
C-H,CS(=O)(=O)COC(=O)c1[c]c(O)ccc1 + hydrogen atom ([H]),4.979

CSC1CCC(C(N)=O)CC1Cc1ccccc1:

bond,radicals formed,enthalpy of homolysis (eV)
C-S,methyl radical ([CH3]) + NC(=O)C1CCC([S])C(Cc2ccccc2)C1,3.168
C-S,C[S] + NC(=O)C1CC[CH]C(Cc2ccccc2)C1,3.149
C-C,CSC1CC[CH]CC1Cc1ccccc1 + N[C]=O,3.718
C-N,CSC1CCC([C]=O)CC1Cc1ccccc1 + amino radical ([NH2]),4.233
C-C,CSC1[CH]CC(C(N)=O)CC1 + benzyl radical ([CH2]c1ccccc1),3.322
C-C,[CH2]C1CC(C(N)=O)CCC1SC + phenyl radical ([c]1ccccc1),4.504
C-H,[CH2]SC1CCC(C(N)=O)CC1Cc1ccccc1 + hydrogen atom ([H]),4.052
C-H,CS[C]1CCC(C(N)=O)CC1Cc1ccccc1 + hydrogen atom ([H]),3.997
C-H,CSC1[CH]CC(C(N)=O)CC1Cc1ccccc1 + hydrogen atom ([H]),4.273
C-H,CSC1C[CH]C(C(N)=O)CC1Cc1ccccc1 + hydrogen atom ([H]),4.345
C-H,CSC1CC[C](C(N)=O)CC1Cc1ccccc1 + hydrogen atom ([H]),3.989
N-H,CSC1CCC(C([NH])=O)CC1Cc1ccccc1 + hydrogen atom ([H]),4.850
C-H,CSC1CCC(C(N)=O)[CH]C1Cc1ccccc1 + hydrogen atom ([H]),4.316
C-H,CSC1CCC(C(N)=O)C[C]1Cc1ccccc1 + hydrogen atom ([H]),4.139
C-H,CSC1CCC(C(N)=O)CC1[CH]c1ccccc1 + hydrogen atom ([H]),3.825
C-H,CSC1CCC(C(N)=O)CC1Cc1[c]cccc1 + hydrogen atom ([H]),4.867
C-H,CSC1CCC(C(N)=O)CC1Cc1c[c]ccc1 + hydrogen atom ([H]),4.885
C-H,CSC1CCC(C(N)=O)CC1Cc1cc[c]cc1 + hydrogen atom ([H]),4.887